## Interaction energies, computed (gas phase, molecules kept rigid in the shapes that they have in contact, zero with the same shapes far apart, ±0.4 kJ/mol)

### C=CP(C)C and hydrogen sulfide, S, P···S

| distance (Å) | interaction energy (kJ/mol) |
| --- | --- |
| 3.50 | -7 |
| 3.70 | -12 |
| 3.90 | -13 |
| 4.10 | -13 |
| 4.30 | -11 |
| 4.60 | -9 |
| 4.90 | -7 |
| 5.40 | -4 |
| 5.90 | -2 |
| 6.90 | -1 |
| 7.90 | -1 |
| 9.90 | 0 |

### [SiH3]CC=S and hydrogen bromide, Br, S···Br

| distance (Å) | interaction energy (kJ/mol) |
| --- | --- |
| 3.28 | -11 |
| 3.48 | -22 |
| 3.68 | -24 |
| 3.88 | -23 |
| 4.08 | -20 |
| 4.38 | -15 |
| 4.68 | -11 |
| 5.18 | -6 |
| 5.68 | -4 |
| 6.68 | -1 |
| 7.68 | -1 |
| 9.68 | 0 |

### hydrosulfide, [SH-] and methylphosphine, CP, S···P

| distance (Å) | interaction energy (kJ/mol) |
| --- | --- |
| 3.73 | -25 |
| 3.93 | -30 |
| 4.13 | -32 |
| 4.33 | -31 |
| 4.53 | -29 |
| 4.83 | -25 |
| 5.13 | -21 |
| 5.63 | -15 |
| 6.13 | -11 |
| 7.13 | -7 |
| 8.13 | -4 |
| 10.13 | -2 |

### hydroxide, [OH-] and chloromethane, CCl, O···H

| distance (Å) | interaction energy (kJ/mol) |
| --- | --- |
| 1.37 | -39 |
| 1.57 | -64 |
| 1.77 | -70 |
| 1.97 | -67 |
| 2.17 | -61 |
| 2.47 | -50 |
| 2.77 | -41 |
| 3.27 | -29 |
| 3.77 | -21 |
| 4.77 | -13 |
| 5.77 | -8 |
| 7.77 | -4 |

### N#C[C@@H](O)CF and ethanol, CCO, H···O

| distance (Å) | interaction energy (kJ/mol) |
| --- | --- |
| 1.42 | -19 |
| 1.62 | -43 |
| 1.82 | -48 |
| 2.02 | -45 |
| 2.22 | -40 |
| 2.52 | -31 |
| 2.82 | -23 |
| 3.32 | -15 |
| 3.82 | -9 |
| 4.82 | -4 |
| 5.82 | -2 |
| 7.82 | 0 |

### O[C@@H]1C=CC1 and acetic acid, CC(=O)O, O···H

| distance (Å) | interaction energy (kJ/mol) |
| --- | --- |
| 1.37 | -8 |
| 1.57 | -35 |
| 1.77 | -41 |
| 1.97 | -38 |
| 2.17 | -32 |
| 2.47 | -24 |
| 2.77 | -17 |
| 3.27 | -10 |
| 3.77 | -6 |
| 4.77 | -2 |
| 5.77 | -1 |
| 7.77 | 0 |